Reaction thermochemistry (computed, gas phase, 298.15 K, ±0.019 to 0.05 eV)

reaction,type,reaction enthalpy (eV)
NC(CCl)Cc1ccccc1 + C ⇌ CCCl + NCCc1ccccc1,exchange of groups with methane,0.290
NC(CCl)Cc1ccccc1 + C ⇌ CC(N)Cc1ccccc1 + CCl,exchange of groups with methane,0.220
NC(CF)CBr + ClCl ⇌ NC(Cl)(CF)CBr + Cl,chlorination of a saturated carbon,-1.406
NC(CF)CBr ⇌ C=C(N)CF + Br,loss of hydrogen bromide,0.503
NC(CF)CC(=O)O + ClCl ⇌ NC(CC(=O)O)C(F)Cl + Cl,chlorination of a saturated carbon,-1.357
NC(CF)CC(=O)O + ClCl ⇌ NC(CF)C(Cl)C(=O)O + Cl,chlorination of a saturated carbon,-1.085
NC(CF)CC1CC1 + ClCl ⇌ NC(CF)C(Cl)C1CC1 + Cl,chlorination of a saturated carbon,-1.372
NC(CF)CC1CC1 + [H][H] ⇌ CCCCC(N)CF,opening of the three-membered ring with hydrogen,-1.533
NC(CF)Cc1ccccc1 + C ⇌ CC(N)Cc1ccccc1 + CF,exchange of groups with methane,0.262
NC(CF)Cc1ccccc1 + O[N+](=O)[O-] ⇌ NC(CF)Cc1cccc([N+](=O)[O-])c1 + O,nitration of the aromatic ring with nitric acid,-1.321
NC(CO)C(F)(F)F ⇌ C=C(N)C(F)(F)F + O,loss of water,0.358
NC(CO)C(F)(F)F + C ⇌ CC(N)CO + FC(F)F,exchange of groups with methane,0.335
NC(CO)Cc1ccccc1 + ClCl ⇌ NC(Cc1ccccc1)C(O)Cl + Cl,chlorination of a saturated carbon,-1.567
NC(CO)Cc1ccccc1 ⇌ NC(C=O)Cc1ccccc1 + [H][H],loss of hydrogen from the alcohol,0.854
NC(CO)OC(F)(F)F ⇌ NC(C=O)OC(F)(F)F + [H][H],loss of hydrogen from the alcohol,1.087
NC(CO)OC(F)(F)F + ClCl ⇌ NC(OC(F)(F)F)C(O)Cl + Cl,chlorination of a saturated carbon,-1.413
NC(COc1ccccc1)C(F)F + ClCl ⇌ NC(COc1cccc(Cl)c1)C(F)F + Cl,chlorination of the aromatic ring,-1.268
NC(COc1ccccc1)C(F)F + O[N+](=O)[O-] ⇌ NC(COc1ccc([N+](=O)[O-])cc1)C(F)F + O,nitration of the aromatic ring with nitric acid,-1.334
NC(CS)C(=O)O + C ⇌ CC(N)CS + O=CO,exchange of groups with methane,0.401
NC(CS)C(=O)O ⇌ NCCS + O=C=O,loss of carbon dioxide,-0.158
NC(Cc1ccc([N+](=O)[O-])cc1)c1cccs1 + C ⇌ Cc1cccs1 + NCCc1ccc([N+](=O)[O-])cc1,exchange of groups with methane,0.276
NC(Cc1ccc([N+](=O)[O-])cc1)c1cccs1 + O[N+](=O)[O-] ⇌ NC(Cc1ccc([N+](=O)[O-])c([N+](=O)[O-])c1)c1cccs1 + O,nitration of the aromatic ring with nitric acid,-0.854
NC(Cc1ccccc1)C[N+](=O)[O-] + ClCl ⇌ NC(Cc1cccc(Cl)c1)C[N+](=O)[O-] + Cl,chlorination of the aromatic ring,-1.277
NC(Cc1ccccc1)C[N+](=O)[O-] + C ⇌ CC(N)Cc1ccccc1 + C[N+](=O)[O-],exchange of groups with methane,0.184